Computed conformers (isolated molecules, atoms numbered as in the SMILES, hydrogens last, ±0.4 kJ/mol)

C[C@@H](c1cnn[nH]1)[C@H]1CN[C@@H](N)NC1:

{"conformer": "1", "shape": "C1-C2-C3-C4 -139°; C1-C2-C8-C9 -55°; N10-C11-N12-H26 -57°; C2 on C8 equatorial; N12 on C11 axial", "relative_energy_kj_per_mol": 0.00}
{"conformer": "2", "shape": "C1-C2-C3-C4 57°; C1-C2-C8-C9 58°; N10-C11-N12-H26 127°; C2 on C8 equatorial; N12 on C11 axial", "relative_energy_kj_per_mol": 11.52}
{"conformer": "3", "shape": "C1-C2-C3-C4 34°; C1-C2-C8-C9 178°; N10-C11-N12-H26 -179°", "relative_energy_kj_per_mol": 15.84}
{"conformer": "4", "shape": "C1-C2-C3-C4 34°; C1-C2-C8-C9 177°; N10-C11-N12-H26 53°", "relative_energy_kj_per_mol": 16.71}
{"conformer": "5", "shape": "C1-C2-C3-C4 -119°; C1-C2-C8-C9 62°; N10-C11-N12-H26 180°", "relative_energy_kj_per_mol": 17.19}

C=C(C)[C@@H](C#N)CO:

{"conformer": "1", "shape": "C1-C2-C4-C5 140°; C2-C4-C7-O8 64°; C4-C7-O8-H17 -55°", "relative_energy_kj_per_mol": 0.00}
{"conformer": "2", "shape": "C1-C2-C4-C5 133°; C2-C4-C7-O8 177°; C4-C7-O8-H17 68°", "relative_energy_kj_per_mol": 1.77}
{"conformer": "3", "shape": "C1-C2-C4-C5 3°; C2-C4-C7-O8 -57°; C4-C7-O8-H17 -65°", "relative_energy_kj_per_mol": 2.81}
{"conformer": "4", "shape": "C1-C2-C4-C5 116°; C2-C4-C7-O8 53°; C4-C7-O8-H17 66°", "relative_energy_kj_per_mol": 7.54}
{"conformer": "5", "shape": "C1-C2-C4-C5 122°; C2-C4-C7-O8 170°; C4-C7-O8-H17 164°", "relative_energy_kj_per_mol": 8.67}

CN(C)[C@@H]1CCN(C#N)C1:

{"conformer": "1", "shape": "C1-N2-C4-C5 177°", "relative_energy_kj_per_mol": 0.00}
{"conformer": "2", "shape": "C1-N2-C4-C5 49°", "relative_energy_kj_per_mol": 6.51}
{"conformer": "3", "shape": "C1-N2-C4-C5 54°", "relative_energy_kj_per_mol": 6.58}
{"conformer": "4", "shape": "C1-N2-C4-C5 -172°", "relative_energy_kj_per_mol": 8.18}

NC(=O)c1nc(O)c[nH]1:

{"conformer": "1", "shape": "H10-N1-C2-O3 178°; N1-C2-C4-N5 1°; N5-C6-O7-H12 0°", "relative_energy_kj_per_mol": 0.00}
{"conformer": "2", "shape": "H10-N1-C2-O3 179°; N1-C2-C4-N5 0°; N5-C6-O7-H12 -178°", "relative_energy_kj_per_mol": 12.56}